Interaction energies of CCSC and OC=O, S···H, computed (isolated molecules, molecules kept rigid in the shapes that they have in contact, zero with the same shapes far apart, from a machine-learned potential, ±0.004 eV)

distance (Å)	energy (eV)
1.82	-0.180
2.02	-0.386
2.22	-0.433
2.42	-0.407
2.62	-0.354
2.92	-0.268
3.22	-0.196
3.72	-0.115
4.22	-0.070
5.22	-0.030
6.22	-0.014
8.22	-0.005